Enthalpies of isomers, computed (isolated molecules, 298.15 K, ±0.3 kcal/mol):

C11H8F2N6O3S:

isomer: relative enthalpy (kcal/mol)
NC(F)(F)n1nnnc1S/C=C(/c1cccc(C=O)c1)[N+](=O)[O-]: 0.0
NC(F)(F)n1nnnc1S/C=C(\c1cccc(C=O)c1)[N+](=O)[O-]: 0.2

C13H16N4O:

C[C@H](c1cccc2ncnnc12)[C@@H]1CCOCN1: 0.0
C[C@H](c1cccc2ncnnc12)[C@H]1CCOCN1: 0.4